Computed electron affinities of radicals (isolated molecules, 298.15 K, machine-learned potential, ±2 kJ/mol)

{"radical": "CC(=O)C[C](N)C(=O)NCCCl", "anion": "CC(=O)C[C-](N)C(=O)NCCCl", "electron_affinity_kj_per_mol": 153}
{"radical": "[CH2]C(=O)Nc1ncccc1N(C)C", "anion": "[CH2-]C(=O)Nc1ncccc1N(C)C", "electron_affinity_kj_per_mol": 172}
{"radical": "CC(C)c1ccc2c(c1)[N]C=C2N(C)C", "anion": "CC(C)c1ccc2c(N(C)C)c[n-]c2c1", "electron_affinity_kj_per_mol": 183}
{"radical": "[CH2]C(=O)OC1CCN(C=O)C1", "anion": "[CH2-]C(=O)OC1CCN(C=O)C1", "electron_affinity_kj_per_mol": 207}
{"radical": "CC(=O)[N]c1ncccc1N(C)C", "anion": "CC(=O)[N-]c1ncccc1N(C)C", "electron_affinity_kj_per_mol": 242}
{"radical": "CC(=O)[CH]C(N)C(=O)NCCCl", "anion": "CC(=O)[CH-]C(N)C(=O)NCCCl", "electron_affinity_kj_per_mol": 256}
{"radical": "C=C(C)CC([O])C(O)N(C)C", "anion": "C=C(C)CC([O-])C(O)N(C)C", "electron_affinity_kj_per_mol": 264}
{"radical": "[CH2]C(=O)CC(N)C(=O)NCCCl", "anion": "[CH2-]C(=O)CC(N)C(=O)NCCCl", "electron_affinity_kj_per_mol": 266}
{"radical": "C=C(C)CC(O)C([O])N(C)C", "anion": "C=C(C)CC(O)C([O-])N(C)C", "electron_affinity_kj_per_mol": 267}
{"radical": "O=[N+]([O-])C1=CC=C(c2ccccc2)[N]1", "anion": "O=[N+]([O-])c1ccc(-c2ccccc2)[n-]1", "electron_affinity_kj_per_mol": 315}
{"radical": "CC(=O)CC(N)C(=O)[N]CCCl", "anion": "CC(=O)CC(N)C(=O)[N-]CCCl", "electron_affinity_kj_per_mol": 325}
{"radical": "[N-]=[N+]=NC=CC([O])=O", "anion": "[N-]=[N+]=NC=CC(=O)[O-]", "electron_affinity_kj_per_mol": 356}